## Geometry (calculated, gas phase, Å, at the energy minimum)

### NC(=O)C[C@H](N)F, C3H7FN2O

Rotational constants (GHz): 5.120, 1.636, 1.303

14
NC(=O)C[C@H](N)F C3H7FN2O
N -1.325 1.127 -0.584
C -1.554 -0.105 -0.072
O -2.669 -0.534 0.155
C -0.322 -0.958 0.190
C 0.919 -0.224 0.653
N 1.512 0.545 -0.386
F 1.811 -1.194 1.134
H -0.386 1.427 -0.788
H -2.118 1.700 -0.805
H -0.603 -1.689 0.943
H -0.086 -1.507 -0.726
H 0.707 0.429 1.499
H 2.332 1.033 -0.056
H 1.783 -0.050 -1.159

### c1n[nH]c2c1CCS2, C5H6N2S

Rotational constants (GHz): 3.647, 1.671, 1.175

14
c1n[nH]c2c1CCS2 C5H6N2S
C -1.885 -0.031 -0.417
N -2.324 1.110 0.115
N -1.213 1.713 0.606
C -0.112 0.970 0.397
C -0.494 -0.172 -0.261
C 0.655 -1.054 -0.637
C 1.787 -0.634 0.321
S 1.593 1.156 0.706
H -2.594 -0.696 -0.880
H -1.301 2.593 1.077
H 0.451 -2.117 -0.518
H 0.952 -0.882 -1.674
H 2.780 -0.783 -0.095
H 1.705 -1.174 1.262

### COC(=O)c1ccc(C=O)[nH]1, C7H7NO3

Rotational constants (GHz): 3.051, 0.592, 0.497

18
COC(=O)c1ccc(C=O)[nH]1 C7H7NO3
C 1.134 -1.228 -3.219
O 1.069 -1.028 -1.801
C 0.083 -0.218 -1.406
O -0.705 0.317 -2.150
C 0.061 -0.045 0.048
C 0.860 -0.549 1.063
C 0.359 -0.029 2.270
C -0.729 0.774 1.952
C -1.614 1.553 2.800
O -2.536 2.214 2.365
N -0.890 0.749 0.602
H 1.326 -0.284 -3.723
H 1.951 -1.921 -3.375
H 0.199 -1.644 -3.584
H 1.697 -1.209 0.925
H 0.734 -0.207 3.263
H -1.396 1.508 3.878
H -1.602 1.247 0.091